## Electron affinities of radicals, calculated (isolated molecules, 298.15 K, machine-learned potential, ±2 kJ/mol)

| radical | anion | electron affinity (kJ/mol) |
| --- | --- | --- |
| C=CN1CCC([N]C(C)=O)C1 | C=CN1CCC([N-]C(C)=O)C1 | 288 |
| [CH2]C(=O)NC1CCN(C=C)C1 | C=CN1CCC(NC([CH2-])=O)C1 | 166 |